Vibrations of CN(C)N1CCC(c2ccccc2)CC1, C13H20N2, computed (gas phase, harmonic)

Harmonic vibrations (cm^-1): 35, 48, 79, 112, 155, 197, 226, 248, 267, 273, 285, 303, 358, 386, 411, 454, 474, 481, 491, 544, 558, 628, 649, 712, 761, 772, 823, 827, 858, 892, 921, 924, 957, 987, 1004, 1011, 1015, 1019, 1044, 1048, 1056, 1088, 1092, 1112, 1128, 1140, 1172, 1175, 1186, 1200, 1210, 1227, 1256, 1268, 1290, 1297, 1304, 1326, 1329, 1348, 1363, 1370, 1380, 1406, 1414, 1436, 1459, 1477, 1486, 1487, 1491, 1497, 1504, 1508, 1516, 1520, 1533, 1631, 1653, 2919, 2936, 2958, 2970, 3004, 3038, 3040, 3081, 3082, 3085, 3088, 3091, 3106, 3129, 3143, 3167, 3171, 3185, 3193, 3206
Zero-point energy: 196.1 kcal/mol
Entropy at 298.15 K (vibrations below 60 cm^-1 counted as 60): 485.6 J/(mol K)
Rotational constants (GHz): 1.957, 0.254, 0.248